**Computed bond dissociation enthalpy by substituent (gas phase, 298.15 K, ±0.02 eV)**

substituent	molecule	product	bond dissociation enthalpy (eV)
2-hydroxyethyl	N#CCC(CCO)c1ccccc1	N#CCC(CCO)c1c[c]ccc1 + [H]	4.882
benzyl	N#CCC(Cc1ccccc1)c1ccccc1	N#CCC(Cc1ccccc1)c1c[c]ccc1 + [H]	4.889
4-cyanophenyl	N#CCC(c1ccccc1)c1ccc(C#N)cc1	N#CCC(c1c[c]ccc1)c1ccc(C#N)cc1 + [H]	4.896
mercapto	N#CCC(S)c1ccccc1	N#CCC(S)c1c[c]ccc1 + [H]	4.898
difluoromethyl	N#CCC(c1ccccc1)C(F)F	N#CCC(c1c[c]ccc1)C(F)F + [H]	4.898

substituent	molecule	product	bond dissociation enthalpy (eV)
methoxy	COCNC(=O)C(N)C=O	COCN[C]=O + N[CH]C=O	2.856
acetamido	CC(=O)NCNC(=O)C(N)C=O	CC(=O)NCN[C]=O + N[CH]C=O	2.872
carboxy	NC(C=O)C(=O)NCC(=O)O	N[CH]C=O + O=[C]NCC(=O)O	2.874
benzyl	NC(C=O)C(=O)NCCc1ccccc1	N[CH]C=O + O=[C]NCCc1ccccc1	2.902
nitro	NC(C=O)C(=O)NC[N+](=O)[O-]	N[CH]C=O + O=[C]NC[N+](=O)[O-]	2.972